Acidities, calculated (gas phase, 298.15 K, ±2 kJ/mol)

O=C(O)c1nnnc2c1CCC(C(=O)Cl)C(F)C2CCO

ion formed: atom | deprotonation enthalpy (kJ/mol)
O=C([O-])c1nnnc2c1CCC(C(=O)Cl)C(F)C2CCO: O | 1356.1
O=C(O)c1nnnc2c1CC[C-](C(=O)Cl)C(F)C2CCO: C | 1369.9

O=C(O)CC(=O)c1cccc(Cl)c1

O=C(O)[CH-]C(=O)c1cccc(Cl)c1: C | 1350.4
O=C([O-])CC(=O)c1cccc(Cl)c1: O | 1386.4

O=S(=O)(CF)NCBr

O=S(=O)([CH-]F)NCBr: C | 1501.5

CC1CCNCN1C

CC1CC[N-]CN1C: N | 1611.8

O=C(O)C(O)C(=O)Cc1ccc(F)cc1

O=C(O)[C-](O)C(=O)Cc1ccc(F)cc1: C | 1365.4
O=C([O-])C(O)C(=O)Cc1ccc(F)cc1: O | 1369.8
O=C(O)C(O)C(=O)[CH-]c1ccc(F)cc1: C | 1379.8

NCc1cnccc1Cl

[NH-]Cc1cnccc1Cl: N | 1604.7

O=C(COS(=O)(=O)O)CC(F)(F)F

O=C(COS(=O)(=O)[O-])CC(F)(F)F: O | 1263.6

C#CCC=N

[C-]#CCC=N: C | 1554.7